Reaction enthalpies from bond strengths, calculated (isolated molecules, 298.15 K, bond dissociation enthalpies in kcal/mol, machine-learned potential, ±0.5 kcal/mol)

ClCCCc1ccncc1 + chlorine, ClCl -> ClCCc1ccncc1 + dichloromethane, ClCCl; broken C-C in ClCCCc1ccncc1 89.9, Cl-Cl in chlorine, ClCl 57.8; formed C-Cl in ClCCc1ccncc1 85.0, C-Cl in dichloromethane, ClCCl 78.8; ΔH 147.7 - 163.8 = -16.1 kcal/mol

C#CCC(=O)OCCl + hydrogen, [H][H] -> hydrogen chloride, Cl + C#CCC(=O)OC; broken Cl-C in C#CCC(=O)OCCl 82.2, H-H in hydrogen, [H][H] 104.1; formed Cl-H in hydrogen chloride, Cl 103.0, C-H in C#CCC(=O)OC 99.7; ΔH 186.3 - 202.7 = -16.4 kcal/mol